# Reaction enthalpies from bond strengths (calculated, gas phase, 298.15 K, bond dissociation enthalpies in kcal/mol, machine-learned potential, ±0.7 kcal/mol)

COCNS(=O)(=O)c1cccc(OC(C)=O)c1 + ClCl -> COCNS(=O)(=O)c1cc(OC(C)=O)ccc1Cl + Cl; broken C-H in COCNS(=O)(=O)c1cccc(OC(C)=O)c1 115.2, Cl-Cl in ClCl 57.8; formed C-Cl in COCNS(=O)(=O)c1cc(OC(C)=O)ccc1Cl 96.0, H-Cl in Cl 103.0; ΔH 173.0 - 199.0 = -26.0 kcal/mol